Reaction thermochemistry (calculated, isolated molecules, 298.15 K, from a machine-learned potential, ±3 kJ/mol)

{"reaction": "Cc1ccc(C(N)CS(C)(=O)=O)cc1 + chlorine (ClCl) = Cc1ccc(C(N)CS(C)(=O)=O)c(Cl)c1 + hydrogen chloride (Cl)", "type": "chlorination of the aromatic ring", "delta_h_kj_per_mol": -127.7, "delta_g_kj_per_mol": -122.7}
{"reaction": "Cc1ccc(C(N)CS(C)(=O)=O)cc1 + methane (C) = CS(=O)(=O)CCN + Cc1ccc(C)cc1", "type": "exchange of groups with methane", "delta_h_kj_per_mol": 25.0, "delta_g_kj_per_mol": 12.8}
{"reaction": "OOC1CC(c2ccccc2)CO1 = O=C1CC(c2ccccc2)CO1 + water (O)", "type": "loss of water from the hydroperoxide", "delta_h_kj_per_mol": -297.6, "delta_g_kj_per_mol": -345.2}
{"reaction": "OOC1CC(c2ccccc2)CO1 + chlorine (ClCl) = OOC1CC(c2cccc(Cl)c2)CO1 + hydrogen chloride (Cl)", "type": "chlorination of the aromatic ring", "delta_h_kj_per_mol": -122.8, "delta_g_kj_per_mol": -119.6}
{"reaction": "COC(=O)c1ccc2ccc([N+](=O)[O-])cc2n1 + 3 hydrogen ([H][H]) = COC(=O)c1ccc2ccc(N)cc2n1 + 2 water (O)", "type": "reduction of the nitro group with hydrogen", "delta_h_kj_per_mol": -467.1, "delta_g_kj_per_mol": -453.7}
{"reaction": "COC(=O)c1ccc2ccc([N+](=O)[O-])cc2n1 + nitric acid (O[N+](=O)[O-]) = COC(=O)c1ccc2ccc([N+](=O)[O-])c([N+](=O)[O-])c2n1 + water (O)", "type": "nitration of the aromatic ring with nitric acid", "delta_h_kj_per_mol": -69.9, "delta_g_kj_per_mol": -62.6}